Conformers, calculated (isolated molecules, atoms numbered as in the SMILES, hydrogens last, ±0.1 kcal/mol)

**S[C@@H]1N[C@@H]1C1CCC1**

conformer: shape | ΔE (kcal/mol)
- 1: H9-S1-C2-N3 -81°; N3-C4-C5-C6 92° | 0.00
- 2: H9-S1-C2-N3 159°; N3-C4-C5-C6 94° | 0.73
- 3: H9-S1-C2-N3 -83°; N3-C4-C5-C6 -169° | 0.94
- 4: H9-S1-C2-N3 -85°; N3-C4-C5-C6 -17° | 1.26
- 5: H9-S1-C2-N3 128°; N3-C4-C5-C6 92° | 1.33

**CS[C@@]1(S(N)(=O)=O)N[C@H]1B(O)O**

- 1: C1-S2-C3-S4 -80°; S2-C3-S4-N5 -64°; C3-S4-N5-H16 -67°; N8-C9-B10-O11 174°; C9-B10-O11-H20 180° | 0.00
- 2: C1-S2-C3-S4 80°; S2-C3-S4-N5 55°; C3-S4-N5-H16 -60°; N8-C9-B10-O11 -3°; C9-B10-O11-H20 3°; hydrogen bond O11-H···N8 2.30 Å | 0.33
- 3: C1-S2-C3-S4 81°; S2-C3-S4-N5 60°; C3-S4-N5-H16 134°; N8-C9-B10-O11 180°; C9-B10-O11-H20 179°; hydrogen bond O12-H···N8 2.30 Å | 0.94
- 4: C1-S2-C3-S4 95°; S2-C3-S4-N5 -62°; C3-S4-N5-H16 116°; N8-C9-B10-O11 -173°; C9-B10-O11-H20 178° | 3.37
- 5: C1-S2-C3-S4 76°; S2-C3-S4-N5 171°; C3-S4-N5-H16 -55°; N8-C9-B10-O11 -11°; C9-B10-O11-H20 178° | 6.47

**Cl[C@@H]1CC[C@@H]2CCCC[C@H]2N1**

- 1: Cl1 on C2 axial; C6 on C5 equatorial; C9 on C10 equatorial; C4 on C5 equatorial; N11 on C10 equatorial | 0.00
- 2: Cl1 on C2 axial; C6 on C5 equatorial; C9 on C10 equatorial; C4 on C5 equatorial; N11 on C10 equatorial | 5.93

**Cl[C@@H]1CC[C@H]2CCCC[C@@H]2N1**

- 1: Cl1 on C2 equatorial; C6 on C5 equatorial; C9 on C10 equatorial; C4 on C5 equatorial; N11 on C10 equatorial | 0.00
- 2: Cl1 on C2 equatorial; C6 on C5 equatorial; C9 on C10 equatorial; C4 on C5 equatorial; N11 on C10 equatorial | 1.10
- 3: differs in other angles | 1.97
- 4: differs in other angles | 6.52

**C=C/C(=C(/C#N)c1cc[nH]c1)N1CS[C@@H](Br)CC[C@H]1S**

- 1: C1-C2-C3-C4 156°; C3-C4-C7-C8 150°; C2-C3-N12-C13 -53°; C18-C19-S20-H36 -52° | 0.00
- 2: C1-C2-C3-C4 157°; C3-C4-C7-C8 -26°; C2-C3-N12-C13 132°; C18-C19-S20-H36 65° | 0.33
- 3: C1-C2-C3-C4 157°; C3-C4-C7-C8 151°; C2-C3-N12-C13 132°; C18-C19-S20-H36 65° | 0.66
- 4: C1-C2-C3-C4 156°; C3-C4-C7-C8 -27°; C2-C3-N12-C13 141°; C18-C19-S20-H36 -176° | 1.22

**O=C[C@@H](Cl)CC1CCC1**

- 1: O1-C2-C3-Cl4 -138°; C2-C3-C5-C6 173°; C3-C5-C6-C7 -169° | 0.00
- 2: O1-C2-C3-Cl4 134°; C2-C3-C5-C6 68°; C3-C5-C6-C7 67° | 0.06
- 3: O1-C2-C3-Cl4 126°; C2-C3-C5-C6 68°; C3-C5-C6-C7 -179° | 0.33
- 4: O1-C2-C3-Cl4 161°; C2-C3-C5-C6 -61°; C3-C5-C6-C7 176° | 0.50
- 5: O1-C2-C3-Cl4 -139°; C2-C3-C5-C6 172°; C3-C5-C6-C7 78° | 0.74